Computed conformers (gas phase, atoms numbered as in the SMILES, hydrogens last, ±0.1 kcal/mol)

CS(=O)(=O)[C@H](N)[C@]1(NCc2ccccc2)CCCNC1

conformer	shape	ΔE (kcal/mol)
1	C1-S2-C5-N6 -168°; S2-C5-N6-H25 58°; S2-C5-C7-N8 -55°; C5-C7-N8-C9 -78°; C7-N8-C9-C10 -171°; C5 on C7 equatorial; N8 on C7 axial	0.00
2	C1-S2-C5-N6 -149°; S2-C5-N6-H25 52°; S2-C5-C7-N8 -170°; C5-C7-N8-C9 63°; C7-N8-C9-C10 -173°; C5 on C7 equatorial; N8 on C7 axial	0.22
3	C1-S2-C5-N6 -72°; S2-C5-N6-H25 72°; S2-C5-C7-N8 170°; C5-C7-N8-C9 56°; C7-N8-C9-C10 -176°; C5 on C7 equatorial; N8 on C7 axial	0.34
4	C1-S2-C5-N6 -66°; S2-C5-N6-H25 -166°; S2-C5-C7-N8 168°; C5-C7-N8-C9 77°; C7-N8-C9-C10 89°; C5 on C7 equatorial; N8 on C7 axial; hydrogen bond N6-H···N8 2.22 Å	1.19
5	C1-S2-C5-N6 -46°; S2-C5-N6-H25 -55°; S2-C5-C7-N8 71°; C5-C7-N8-C9 81°; C7-N8-C9-C10 97°; C5 on C7 equatorial; N8 on C7 axial; hydrogen bond N8-H···O4 2.21 Å	1.37

CC(=O)/C=C\Cc1ccco1

conformer	shape	ΔE (kcal/mol)
1	C1-C2-C4-C5 -171°; C4-C5-C6-C7 -93°; C5-C6-C7-C8 103°	0.00
2	C1-C2-C4-C5 166°; C4-C5-C6-C7 96°; C5-C6-C7-C8 -102°	0.00
3	C1-C2-C4-C5 177°; C4-C5-C6-C7 -180°; C5-C6-C7-C8 -120°	0.05
4	C1-C2-C4-C5 165°; C4-C5-C6-C7 -136°; C5-C6-C7-C8 118°	0.06